## Computed reaction enthalpies from bond strengths (gas phase, 298.15 K, bond dissociation enthalpies in kJ/mol, machine-learned potential, ±3 kJ/mol)

COC(N)C(=O)NCCC#N + S (hydrogen sulfide) -> COC(N)S + N#CCCNC=O
Broken: C-C in COC(N)C(=O)NCCC#N 357.0, S-H in S (hydrogen sulfide) 380.5
Formed: C-S in COC(N)S 295.3, C-H in N#CCCNC=O 398.7
ΔH = 737.5 - 694.0 = 43.5 kJ/mol

O=C(OC[N+](=O)[O-])c1cccc(C(F)(F)F)c1 + N (ammonia) -> NC[N+](=O)[O-] + O=C(O)c1cccc(C(F)(F)F)c1
Broken: C-O in O=C(OC[N+](=O)[O-])c1cccc(C(F)(F)F)c1 367.4, N-H in N (ammonia) 448.6
Formed: C-N in NC[N+](=O)[O-] 372.2, O-H in O=C(O)c1cccc(C(F)(F)F)c1 461.8
ΔH = 816.0 - 834.0 = -18.0 kJ/mol